Calculated geometry (gas phase, Å, at the energy minimum)

20
C5H10F2N2O
H -0.8808 -3.2529 1.2924
F 1.1563 3.9661 -1.5193
C -0.6044 -2.5518 0.4996
O 1.2863 1.0726 1.4200
H 1.2412 3.4690 0.4127
C 1.0826 1.7155 -0.8659
H -1.7038 -3.2530 -1.0845
F -0.5783 3.2927 -0.3738
C 0.7680 3.1429 -0.5093
N 0.0440 -0.2630 0.0804
H 2.1447 1.6491 -1.0973
H -1.1972 -0.8417 1.6659
N -1.6220 -2.4049 -0.5422
H -2.5292 -2.2371 -0.1259
C 0.8094 0.8184 0.3251
H 0.5028 -1.2575 1.8310
H 0.3042 -2.9254 0.0279
C -0.3184 -1.1989 1.1204
H -0.4144 -0.3819 -0.8072
H 0.5092 1.4417 -1.7502
SMILES: NCCNC(=O)CC(F)F

21
C9H11N
H -0.3822 -0.4915 3.1064
H 1.5089 0.8977 -0.0277
C 0.7186 -0.4623 -3.0276
H 0.5752 1.8192 2.2085
C -0.3490 1.3232 1.9006
C 0.0251 -1.0790 1.1481
H -0.5014 1.5536 0.8424
H 0.8843 -0.3120 -4.0849
C 1.2652 0.4188 -2.1017
C -0.2152 -0.1561 2.0892
H -0.8171 -2.5884 -0.8821
N -1.4176 1.8195 2.7713
H -1.4814 2.8262 2.7051
H 1.8672 1.2515 -2.4368
C -0.0300 -1.5479 -2.5832
C 0.2810 -0.8455 -0.2820
H 0.0112 -2.1194 1.4531
H -2.3080 1.4512 2.4621
C -0.2374 -1.7408 -1.2242
C 1.0515 0.2270 -0.7412
H -0.4488 -2.2451 -3.2953
SMILES: NC/C=C\c1ccccc1

24
C5H16OSi2
Si -1.2074 -0.1426 -0.4054
O 2.1304 -0.0661 0.2978
C -0.1568 1.4157 -0.4424
H -2.0057 -1.6401 1.3934
H -0.9956 -2.3719 -1.4595
H -3.5461 -0.6247 -1.0690
H -1.7705 -0.0072 2.0144
H 0.5933 -1.6616 -1.1332
H -2.8625 0.6483 -2.0787
C -0.4177 -1.4467 -1.4792
H 2.3259 2.4678 0.2298
H -3.4027 1.0161 -0.4411
H 1.0691 1.4991 2.0121
C 3.3827 -0.3544 0.8931
H 0.0960 1.6413 -1.4822
H 3.3195 -0.3171 1.9828
H 3.6778 -1.3572 0.5948
Si 1.3854 1.3733 0.5693
C -2.9114 0.2630 -1.0592
H -0.3791 -1.0581 1.7441
H -0.7608 2.2531 -0.0762
C -1.3538 -0.7661 1.3503
H -0.3567 -1.1152 -2.5169
H 4.1467 0.3513 0.5612
SMILES: CO[SiH2]C[Si](C)(C)C

27
C11H15N
H 2.0900 -1.2546 3.9031
H 0.0689 0.0929 4.4020
C 1.5882 -0.7116 3.1149
H -0.0915 2.8587 -1.6638
C 0.1572 1.8774 -1.2896
H -0.0643 -1.7612 -3.1993
H 1.1674 1.5470 -1.4825
C -0.4590 1.4443 0.0187
H 1.8114 -0.1229 -0.2149
H 0.2464 -0.0393 -3.4649
C -0.8916 0.8133 -1.2887
C 0.4549 0.0427 3.3934
C -0.4332 -0.7549 -3.0056
N -0.4860 -0.5263 -1.5728
C 2.0724 -0.7579 1.8116
H -1.0689 1.3222 2.5976
H 2.9540 -1.3409 1.5840
C -0.1857 0.7372 2.3736
C 0.2882 0.6957 1.0601
H -2.4082 -1.3909 -1.2816
C 1.4321 -0.0609 0.7937
C -1.3704 -1.4794 -0.9251
H -1.8882 1.0943 -1.6355
H -1.0238 -2.4920 -1.1266
H -1.4200 -0.6516 -3.4825
H -1.3554 -1.3145 0.1506
H -1.1847 2.1333 0.4302
SMILES: CN(C)[C@@H]1C[C@@H]1c1ccccc1

28
C9H17NO
H 2.0446 -1.7994 -2.5223
H 2.0316 -2.1372 -0.0315
C 1.0998 -1.5740 0.0402
C 2.1888 0.4360 -0.9552
H -1.1264 -0.4707 -1.2410
C -0.3195 2.1814 0.4673
C 1.1050 -1.2532 -2.4302
O 0.0152 3.2773 0.7004
C -0.3084 0.2265 -1.0356
C -0.9463 0.5876 2.6418
C 1.0250 -0.5427 -1.0813
H -2.9978 -0.1025 0.0969
H 1.0621 -1.0962 1.0184
C -2.7538 0.2028 1.1121
N -1.3084 0.1811 1.2955
H -1.4317 -0.0766 3.3550
H -1.2537 1.6178 2.8776
H 2.1567 0.9645 -0.0017
H 2.1658 1.1768 -1.7569
H 0.2875 -1.9673 -2.5427
H 1.0478 -0.5391 -3.2536
H -0.3101 0.9573 -1.8485
H 3.1406 -0.0933 -1.0135
C -0.6226 0.9090 0.2678
H -3.2140 -0.5012 1.8048
H 0.2678 -2.2767 -0.0165
H -3.1779 1.2010 1.2867
H 0.1322 0.5113 2.7658
SMILES: CN(C)C(=C=O)CC(C)(C)C

14
C4H2N6OS
N -1.8762 -2.5533 -0.6571
C -1.9370 -1.5688 0.2173
H -2.8830 -1.2208 0.6006
C 0.2847 0.9525 1.2893
N -0.4727 -0.0423 1.5175
C -0.6612 -1.0443 0.5600
O 0.4953 0.9720 -1.1623
N 1.3857 1.6213 -2.0664
N 1.9785 2.1169 -0.0298
N 0.3479 -1.6551 -0.0338
H 0.4762 1.6499 2.0963
S -0.3006 -2.8087 -0.9783
C 0.9481 1.3290 0.0271
N 2.2142 2.2517 -1.3803
SMILES: C(=N/c1cnsn1)/c1nnno1